**Conformers (calculated, isolated molecules, atoms numbered as in the SMILES, hydrogens last, from a machine-learned potential, ±0.004 eV)**

C#CC[C@H](C#C)C#N

conformer	shape	energy above the lowest (eV)
1	C2-C3-C4-C5 -174°	0.000
2	C2-C3-C4-C5 -64°	0.004
3	C2-C3-C4-C5 62°	0.031

13
C#CC[C@H](C#C)C#N conformer 1, 0.000 eV
C -1.587 1.423 2.151
C -0.752 0.751 1.602
C 0.233 -0.058 0.893
C -0.146 -0.246 -0.593
C 0.782 -1.167 -1.254
C 1.554 -1.937 -1.763
C -0.175 1.050 -1.288
N -0.195 2.076 -1.819
H -2.315 2.021 2.640
H 0.307 -1.046 1.345
H 1.217 0.406 0.950
H -1.154 -0.660 -0.642
H 2.230 -2.614 -2.223

13
C#CC[C@H](C#C)C#N conformer 2, 0.004 eV
C 0.953 -1.702 -1.964
C 0.548 -1.399 -0.871
C 0.034 -1.013 0.437
C -0.742 0.322 0.364
C 0.124 1.437 -0.022
C 0.858 2.336 -0.338
C -1.383 0.586 1.661
N -1.889 0.751 2.687
H 1.318 -1.977 -2.922
H 0.852 -0.908 1.149
H -0.637 -1.784 0.815
H -1.535 0.217 -0.378
H 1.500 3.134 -0.617

13
C#CC[C@H](C#C)C#N conformer 3, 0.031 eV
C -0.644 1.677 1.816
C -0.801 1.158 0.741
C -0.958 0.522 -0.561
C 0.247 -0.368 -0.940
C 0.431 -1.474 0.000
C 0.553 -2.387 0.774
C 1.471 0.440 -1.054
N 2.416 1.093 -1.173
H -0.507 2.138 2.762
H -1.082 1.281 -1.332
H -1.847 -0.108 -0.562
H 0.051 -0.784 -1.930
H 0.670 -3.190 1.459

CCCC(=O)Nc1cccc(C2CC2)c1

conformer	shape	energy above the lowest (eV)
1	C1-C2-C3-C4 180°; C2-C3-C4-O5 -1°; C3-C4-N6-C7 180°; C4-N6-C7-C8 -179°; C10-C11-C12-C13 -144°	0.000
2	C1-C2-C3-C4 180°; C2-C3-C4-O5 -1°; C3-C4-N6-C7 180°; C4-N6-C7-C8 -180°; C10-C11-C12-C13 -35°	0.017
3	C1-C2-C3-C4 180°; C2-C3-C4-O5 0°; C3-C4-N6-C7 180°; C4-N6-C7-C8 1°; C10-C11-C12-C13 -35°	0.023
4	C1-C2-C3-C4 -180°; C2-C3-C4-O5 0°; C3-C4-N6-C7 -179°; C4-N6-C7-C8 -2°; C10-C11-C12-C13 143°	0.029
5	C1-C2-C3-C4 66°; C2-C3-C4-O5 43°; C3-C4-N6-C7 -178°; C4-N6-C7-C8 178°; C10-C11-C12-C13 -45°	0.042

CN[C@H](CCl)c1nnc([C@H](C)c2cnc(C#N)nc2)cc1NCBr

conformer	shape	energy above the lowest (eV)
1	C1-N2-C3-C4 -55°; N2-C3-C4-Cl5 -57°; N2-C3-C6-N7 -147°; N8-C9-C10-C11 -141°; C9-C10-C12-C13 -67°; hydrogen bond N22-H···N2 1.97 Å	0.000
2	C1-N2-C3-C4 -68°; N2-C3-C4-Cl5 83°; N2-C3-C6-N7 -134°; N8-C9-C10-C11 -152°; C9-C10-C12-C13 -113°; hydrogen bond N22-H···N2 1.98 Å	0.051
3	C1-N2-C3-C4 -169°; N2-C3-C4-Cl5 61°; N2-C3-C6-N7 -139°; N8-C9-C10-C11 -115°; C9-C10-C12-C13 116°; hydrogen bond N22-H···N2 1.95 Å	0.091
4	C1-N2-C3-C4 -47°; N2-C3-C4-Cl5 -58°; N2-C3-C6-N7 27°; N8-C9-C10-C11 -105°; C9-C10-C12-C13 -67°	0.202
5	C1-N2-C3-C4 -57°; N2-C3-C4-Cl5 -55°; N2-C3-C6-N7 -132°; N8-C9-C10-C11 -164°; C9-C10-C12-C13 -142°	0.242

NC(=O)C#CCc1ccc(F)cc1

conformer	shape	energy above the lowest (eV)
1	H14-N1-C2-O3 179°; C5-C6-C7-C8 33°	0.000
2	H14-N1-C2-O3 2°; C5-C6-C7-C8 -90°	0.011
3	H14-N1-C2-O3 -5°; C5-C6-C7-C8 -81°	0.015
4	H14-N1-C2-O3 -178°; C5-C6-C7-C8 92°	0.023